# Calculated dissociation curves (gas phase, molecules kept rigid in the shapes that they have in contact, zero with the same shapes far apart, from a machine-learned potential, ±0.4 kJ/mol)

## NCC/C=N/O and 2-pyridone (O=c1cccc[nH]1), H···O

distance (Å)	interaction energy (kJ/mol)
1.41	-14
1.61	-41
1.81	-47
2.01	-44
2.21	-38
2.51	-28
2.81	-20
3.31	-11
3.81	-6
4.81	-2
5.81	-1
7.81	0

## NC(=O)/C=C/Br and hydrogen sulfide (S), H···S

distance (Å)	interaction energy (kJ/mol)
2.23	-14
2.43	-22
2.63	-24
2.83	-23
3.03	-20
3.33	-16
3.63	-12
4.13	-8
4.63	-5
5.63	-2
6.63	-1
8.63	0